Enthalpies of homolysis, computed (gas phase, 298.15 K, machine-learned potential, ±2 kJ/mol)

CC(C)(CC(=O)O)C(N)=O

{"bond": "C-C", "radicals_formed": "C[C](C)C(N)=O + [CH2]C(=O)O", "enthalpy_of_homolysis_kj_per_mol": 323.2}
{"bond": "C-C", "radicals_formed": "methyl radical, [CH3] + C[C](CC(=O)O)C(N)=O", "enthalpy_of_homolysis_kj_per_mol": 333.4}
{"bond": "C-C", "radicals_formed": "C[C](C)CC(=O)O + N[C]=O", "enthalpy_of_homolysis_kj_per_mol": 350.3}
{"bond": "C-C", "radicals_formed": "[CH2]C(C)(C)C(N)=O + O=[C]O", "enthalpy_of_homolysis_kj_per_mol": 387.6}
{"bond": "C-H", "radicals_formed": "CC(C)([CH]C(=O)O)C(N)=O + hydrogen atom, [H]", "enthalpy_of_homolysis_kj_per_mol": 390.8}
{"bond": "C-N", "radicals_formed": "CC(C)([C]=O)CC(=O)O + amino radical, [NH2]", "enthalpy_of_homolysis_kj_per_mol": 410.8}
{"bond": "C-H", "radicals_formed": "[CH2]C(C)(CC(=O)O)C(N)=O + hydrogen atom, [H]", "enthalpy_of_homolysis_kj_per_mol": 426.7}
{"bond": "C-O", "radicals_formed": "CC(C)(C[C]=O)C(N)=O + hydroxyl radical, [OH]", "enthalpy_of_homolysis_kj_per_mol": 456.6}
{"bond": "O-H", "radicals_formed": "CC(C)(CC([O])=O)C(N)=O + hydrogen atom, [H]", "enthalpy_of_homolysis_kj_per_mol": 459.1}
{"bond": "N-H", "radicals_formed": "CC(C)(CC(=O)O)C([NH])=O + hydrogen atom, [H]", "enthalpy_of_homolysis_kj_per_mol": 468.6}

CC(C)(CC(=O)O)C1CC1

{"bond": "C-C", "radicals_formed": "C[C](C)C1CC1 + [CH2]C(=O)O", "enthalpy_of_homolysis_kj_per_mol": 338.4}
{"bond": "C-C", "radicals_formed": "methyl radical, [CH3] + C[C](CC(=O)O)C1CC1", "enthalpy_of_homolysis_kj_per_mol": 354.2}
{"bond": "C-C", "radicals_formed": "[CH2]C(C)(C)C1CC1 + O=[C]O", "enthalpy_of_homolysis_kj_per_mol": 390.7}
{"bond": "C-C", "radicals_formed": "C[C](C)CC(=O)O + [CH]1CC1", "enthalpy_of_homolysis_kj_per_mol": 395.2}
{"bond": "C-H", "radicals_formed": "CC(C)([CH]C(=O)O)C1CC1 + hydrogen atom, [H]", "enthalpy_of_homolysis_kj_per_mol": 397.8}
{"bond": "C-H", "radicals_formed": "[CH2]C(C)(CC(=O)O)C1CC1 + hydrogen atom, [H]", "enthalpy_of_homolysis_kj_per_mol": 428.1}
{"bond": "C-H", "radicals_formed": "CC(C)(CC(=O)O)[C]1CC1 + hydrogen atom, [H]", "enthalpy_of_homolysis_kj_per_mol": 442.6}
{"bond": "C-H", "radicals_formed": "CC(C)(CC(=O)O)C1[CH]C1 + hydrogen atom, [H]", "enthalpy_of_homolysis_kj_per_mol": 453.2}
{"bond": "O-H", "radicals_formed": "CC(C)(CC([O])=O)C1CC1 + hydrogen atom, [H]", "enthalpy_of_homolysis_kj_per_mol": 454.2}
{"bond": "C-O", "radicals_formed": "CC(C)(C[C]=O)C1CC1 + hydroxyl radical, [OH]", "enthalpy_of_homolysis_kj_per_mol": 455.0}

CC(C)(CC(=O)O)Cc1ccccc1

{"bond": "C-C", "radicals_formed": "C[C](C)CC(=O)O + benzyl radical, [CH2]c1ccccc1", "enthalpy_of_homolysis_kj_per_mol": 313.9}
{"bond": "C-C", "radicals_formed": "C[C](C)Cc1ccccc1 + [CH2]C(=O)O", "enthalpy_of_homolysis_kj_per_mol": 349.0}
{"bond": "C-C", "radicals_formed": "methyl radical, [CH3] + C[C](CC(=O)O)Cc1ccccc1", "enthalpy_of_homolysis_kj_per_mol": 362.4}
{"bond": "C-H", "radicals_formed": "CC(C)([CH]c1ccccc1)CC(=O)O + hydrogen atom, [H]", "enthalpy_of_homolysis_kj_per_mol": 385.8}
{"bond": "C-C", "radicals_formed": "[CH2]C(C)(C)Cc1ccccc1 + O=[C]O", "enthalpy_of_homolysis_kj_per_mol": 391.6}
{"bond": "C-H", "radicals_formed": "CC(C)([CH]C(=O)O)Cc1ccccc1 + hydrogen atom, [H]", "enthalpy_of_homolysis_kj_per_mol": 396.3}
{"bond": "C-H", "radicals_formed": "[CH2]C(C)(CC(=O)O)Cc1ccccc1 + hydrogen atom, [H]", "enthalpy_of_homolysis_kj_per_mol": 428.1}
{"bond": "C-C", "radicals_formed": "[CH2]C(C)(C)CC(=O)O + phenyl radical, [c]1ccccc1", "enthalpy_of_homolysis_kj_per_mol": 437.9}
{"bond": "O-H", "radicals_formed": "CC(C)(CC([O])=O)Cc1ccccc1 + hydrogen atom, [H]", "enthalpy_of_homolysis_kj_per_mol": 455.1}
{"bond": "C-O", "radicals_formed": "CC(C)(C[C]=O)Cc1ccccc1 + hydroxyl radical, [OH]", "enthalpy_of_homolysis_kj_per_mol": 456.5}
{"bond": "C-H", "radicals_formed": "CC(C)(CC(=O)O)Cc1[c]cccc1 + hydrogen atom, [H]", "enthalpy_of_homolysis_kj_per_mol": 469.1}
{"bond": "C-H", "radicals_formed": "CC(C)(CC(=O)O)Cc1c[c]ccc1 + hydrogen atom, [H]", "enthalpy_of_homolysis_kj_per_mol": 470.2}
{"bond": "C-H", "radicals_formed": "CC(C)(CC(=O)O)Cc1cc[c]cc1 + hydrogen atom, [H]", "enthalpy_of_homolysis_kj_per_mol": 471.9}

CC(C)(CC(=O)O)S(C)(=O)=O

{"bond": "C-S", "radicals_formed": "C[C](C)CC(=O)O + C[S](=O)=O", "enthalpy_of_homolysis_kj_per_mol": 288.7}
{"bond": "C-S", "radicals_formed": "CC(C)(CC(=O)O)[S](=O)=O + methyl radical, [CH3]", "enthalpy_of_homolysis_kj_per_mol": 291.8}
{"bond": "C-C", "radicals_formed": "C[C](C)S(C)(=O)=O + [CH2]C(=O)O", "enthalpy_of_homolysis_kj_per_mol": 344.3}
{"bond": "C-C", "radicals_formed": "methyl radical, [CH3] + C[C](CC(=O)O)S(C)(=O)=O", "enthalpy_of_homolysis_kj_per_mol": 360.0}
{"bond": "C-C", "radicals_formed": "[CH2]C(C)(C)S(C)(=O)=O + O=[C]O", "enthalpy_of_homolysis_kj_per_mol": 379.9}
{"bond": "C-H", "radicals_formed": "CC(C)([CH]C(=O)O)S(C)(=O)=O + hydrogen atom, [H]", "enthalpy_of_homolysis_kj_per_mol": 395.9}
{"bond": "C-H", "radicals_formed": "[CH2]C(C)(CC(=O)O)S(C)(=O)=O + hydrogen atom, [H]", "enthalpy_of_homolysis_kj_per_mol": 422.8}
{"bond": "C-H", "radicals_formed": "[CH2]S(=O)(=O)C(C)(C)CC(=O)O + hydrogen atom, [H]", "enthalpy_of_homolysis_kj_per_mol": 436.4}
{"bond": "C-O", "radicals_formed": "CC(C)(C[C]=O)S(C)(=O)=O + hydroxyl radical, [OH]", "enthalpy_of_homolysis_kj_per_mol": 456.6}
{"bond": "O-H", "radicals_formed": "CC(C)(CC([O])=O)S(C)(=O)=O + hydrogen atom, [H]", "enthalpy_of_homolysis_kj_per_mol": 461.2}